# Calculated bond lengths and angles of CC(=O)c1cncnc1 (isolated molecules, atoms numbered as in the SMILES, hydrogens last)

| bond | length (Å) |
| --- | --- |
| C1-C2 | 1.505 |
| C2=O3 | 1.213 |
| C2-C4 | 1.493 |
| C4:C5 | 1.395 |
| C5:N6 | 1.330 |
| N6:C7 | 1.336 |
| C7:N8 | 1.331 |
| N8:C9 | 1.335 |
| C9:C4 | 1.389 |

| angle | value (degrees) |
| --- | --- |
| C1-C2-O3 | 121.7 |
| C1-C2-C4 | 118.3 |
| O3-C2-C4 | 120.0 |
| C2-C4-C5 | 119.8 |
| C2-C4-C9 | 123.9 |
| C5-C4-C9 | 116.2 |
| C4-C5-N6 | 122.5 |
| C5-N6-C7 | 115.8 |
| N6-C7-N8 | 127.4 |
| C7-N8-C9 | 115.7 |
| N8-C9-C4 | 122.5 |